## Isomers (computed, isolated molecules, 298.15 K, from a machine-learned potential, ±0.2 kcal/mol)

### C11H19N3O2

isomer: ΔH relative to the lowest isomer listed (kcal/mol)
O/N=C/[C@H]1CC[C@]2(/C=N/O)CCCN[C@H]2C1: 0.0
O/N=C\[C@H]1CC[C@]2(/C=N/O)CCCN[C@H]2C1: 0.4
O/N=C/[C@H]1CC[C@@]2(/C=N/O)CCCN[C@@H]2C1: 1.0
O/N=C\[C@H]1CC[C@@]2(/C=N/O)CCCN[C@H]2C1: 8.7

### C9H17NO2Si

CC(=O)C/C=N/C(=O)C[Si](C)(C)C: 0.0
CC(=O)C/C=N\C(=O)C[Si](C)(C)C: 0.7

### C8H11F3O2

O=C1CC[C@H](CO)C[C@@H]1C(F)(F)F: 0.0
O=C1CC[C@H](CO)C[C@H]1C(F)(F)F: 0.6

### C4H7NO4

CC(=O)NCOC(=O)O: 0.0
O=CCNC(=O)OCO: 18.6
O=CCOC(=O)NCO: 23.4